Relaxed molecules: computed positions (Å); atoms in the order of the SMILES, hydrogens last

ClC1=CCCC1

Bonds of each atom but hydrogen, with their lengths:
Cl1: C2 1.723
C2: Cl1 1.723, C3 1.330, C6 1.499
C3: C2 1.330, C4 1.505, H7 1.079
C4: C3 1.505, C5 1.544, H8 1.094, H9 1.088
C5: C4 1.544, C6 1.539, H10 1.087, H11 1.090
C6: C2 1.499, C5 1.539, H12 1.093, H13 1.089

Double bond: C2=C3

atom x y z
Cl1 -0.370 2.896 -0.685
C2 -0.088 1.227 -0.361
C3 0.822 0.465 -0.961
C4 0.717 -0.956 -0.476
C5 -0.179 -0.838 0.776
C6 -0.949 0.485 0.617
H7 1.502 0.801 -1.729
H8 0.256 -1.581 -1.246
H9 1.686 -1.396 -0.248
H10 -0.838 -1.694 0.900
H11 0.455 -0.777 1.660
H12 -1.948 0.341 0.197
H13 -1.066 1.026 1.555

N#CC/N=C/C=C\CN

Bonds of each atom but hydrogen, with their lengths:
N1: C2 1.155
C2: N1 1.155, C3 1.468
C3: C2 1.468, N4 1.452, H10 1.090, H11 1.096
N4: C3 1.452, C5 1.277
C5: N4 1.277, C6 1.454, H12 1.093
C6: C5 1.454, C7 1.341, H13 1.083
C7: C6 1.341, C8 1.495, H14 1.084
C8: C7 1.495, N9 1.463, H15 1.091, H16 1.093
N9: C8 1.463, H17 1.011, H18 1.009

Double bonds: N4=C5, C6=C7
Triple bond: N1#C2

atom x y z
N1 -0.559 4.501 -1.606
C2 -0.110 3.824 -0.785
C3 0.483 2.958 0.241
N4 -0.472 1.947 0.659
C5 -0.133 0.735 0.444
C6 -1.024 -0.351 0.821
C7 -0.774 -1.658 0.654
C8 0.450 -2.284 0.066
N9 0.050 -3.160 -1.035
H10 0.734 3.581 1.100
H11 1.412 2.537 -0.160
H12 0.822 0.492 -0.028
H13 -1.963 -0.035 1.258
H14 -1.538 -2.368 0.951
H15 0.913 -2.912 0.828
H16 1.188 -1.528 -0.214
H17 -0.324 -2.612 -1.798
H18 0.846 -3.667 -1.393

CC(C)C/C(O)=C\c1ccccc1

Bonds of each atom but hydrogen, with their lengths:
C1: C2 1.523, H14 1.089, H15 1.092, H16 1.090
C2: C1 1.523, C3 1.522, C4 1.533, H17 1.091
C3: C2 1.522, H18 1.089, H19 1.092, H20 1.089
C4: C2 1.533, C5 1.493, H21 1.090, H22 1.094
C5: C4 1.493, O6 1.370, C7 1.342
O6: C5 1.370, H23 0.960
C7: C5 1.342, C8 1.472, H24 1.087
C8: C7 1.472, C9 1.399, C13 1.399
C9: C8 1.399, C10 1.389, H25 1.083
C10: C9 1.389, C11 1.392, H26 1.081
C11: C10 1.392, C12 1.390, H27 1.080
C12: C11 1.390, C13 1.391, H28 1.081
C13: C8 1.399, C12 1.391, H29 1.080

Double bond: C5=C7
Aromatic bonds: C8:C9, C8:C13, C9:C10, C10:C11, C11:C12, C12:C13

atom x y z
C1 -1.076 0.740 -3.233
C2 -0.874 -0.458 -2.314
C3 -2.080 -0.654 -1.406
C4 0.404 -0.258 -1.492
C5 0.715 -1.416 -0.603
O6 0.776 -2.578 -1.326
C7 0.876 -1.408 0.729
C8 0.850 -0.230 1.612
C9 0.156 -0.301 2.825
C10 0.117 0.783 3.692
C11 0.779 1.963 3.366
C12 1.490 2.041 2.174
C13 1.534 0.952 1.310
H14 -0.224 0.877 -3.898
H15 -1.197 1.653 -2.647
H16 -1.970 0.617 -3.845
H17 -0.749 -1.352 -2.926
H18 -1.964 -1.533 -0.773
H19 -2.210 0.212 -0.753
H20 -2.991 -0.775 -1.991
H21 0.295 0.641 -0.886
H22 1.245 -0.100 -2.173
H23 0.985 -3.301 -0.730
H24 1.008 -2.367 1.223
H25 -0.364 -1.215 3.082
H26 -0.430 0.706 4.621
H27 0.748 2.807 4.039
H28 2.026 2.945 1.923
H29 2.121 1.009 0.405

N#Cc1ccc(CSSCc2cccs2)cc1

Bonds of each atom but hydrogen, with their lengths:
N1: C2 1.159
C2: N1 1.159, C3 1.434
C3: C2 1.434, C4 1.399, C17 1.393
C4: C3 1.399, C5 1.385, H18 1.079
C5: C4 1.385, C6 1.397, H19 1.083
C6: C5 1.397, C7 1.494, C16 1.393
C7: C6 1.494, S8 1.831, H20 1.088, H21 1.091
S8: C7 1.831, S9 2.025
S9: S8 2.025, C10 1.835
C10: S9 1.835, C11 1.484, H22 1.087, H23 1.091
C11: C10 1.484, C12 1.368, S15 1.722
C12: C11 1.368, C13 1.422, H24 1.080
C13: C12 1.422, C14 1.366, H25 1.079
C14: C13 1.366, S15 1.714, H26 1.076
S15: C11 1.722, C14 1.714
C16: C6 1.393, C17 1.389, H27 1.081
C17: C3 1.393, C16 1.389, H28 1.081

Triple bond: N1#C2
Aromatic bonds: C3:C4, C3:C17, C4:C5, C5:C6, C6:C16, C11:C12, C11:S15, C12:C13, C13:C14, C14:S15, C16:C17

atom x y z
N1 -3.874 -4.881 1.157
C2 -3.176 -3.956 1.169
C3 -2.312 -2.812 1.184
C4 -2.306 -1.960 2.293
C5 -1.466 -0.859 2.303
C6 -0.622 -0.593 1.222
C7 0.265 0.609 1.231
S8 -0.646 2.166 0.915
S9 -1.368 1.930 -0.962
C10 -0.037 2.655 -1.996
C11 1.272 1.972 -1.847
C12 2.335 2.379 -1.088
C13 3.405 1.442 -1.081
C14 3.131 0.337 -1.836
S15 1.581 0.435 -2.560
C16 -0.639 -1.448 0.122
C17 -1.479 -2.554 0.098
H18 -2.953 -2.169 3.131
H19 -1.467 -0.193 3.157
H20 1.074 0.523 0.509
H21 0.696 0.774 2.220
H22 0.061 3.706 -1.736
H23 -0.429 2.582 -3.012
H24 2.340 3.315 -0.549
H25 4.333 1.582 -0.549
H26 3.761 -0.516 -2.021
H27 0.009 -1.243 -0.719
H28 -1.492 -3.217 -0.756

CC#CC#CCC(C)=O

Bonds of each atom but hydrogen, with their lengths:
C1: C2 1.455, H10 1.089, H11 1.088, H12 1.090
C2: C1 1.455, C3 1.211
C3: C2 1.211, C4 1.372
C4: C3 1.372, C5 1.211
C5: C4 1.211, C6 1.456
C6: C5 1.456, C7 1.530, H13 1.088, H14 1.094
C7: C6 1.530, C8 1.502, O9 1.208
C8: C7 1.502, H15 1.090, H16 1.085, H17 1.090
O9: C7 1.208

Double bond: C7=O9
Triple bonds: C2#C3, C4#C5

atom x y z
C1 -3.409 -0.015 2.861
C2 -2.474 -0.071 1.747
C3 -1.697 -0.120 0.820
C4 -0.812 -0.172 -0.227
C5 -0.031 -0.216 -1.152
C6 0.938 -0.275 -2.237
C7 2.397 -0.303 -1.776
C8 2.756 0.515 -0.568
O9 3.209 -0.943 -2.400
H10 -3.730 -1.016 3.144
H11 -2.945 0.453 3.727
H12 -4.292 0.564 2.592
H13 0.775 -1.147 -2.867
H14 0.830 0.611 -2.870
H15 2.309 0.063 0.318
H16 3.835 0.554 -0.462
H17 2.341 1.519 -0.651

C#CCC(=O)O[C@H](C=C)C1CC1

Bonds of each atom but hydrogen, with their lengths:
C1: C2 1.204, H13 1.061
C2: C1 1.204, C3 1.455
C3: C2 1.455, C4 1.516, H14 1.090, H15 1.091
C4: C3 1.516, O5 1.201, O6 1.343
O5: C4 1.201
O6: C4 1.343, C7 1.454
C7: O6 1.454, C8 1.493, C10 1.499, H16 1.089
C8: C7 1.493, C9 1.331, H17 1.083
C9: C8 1.331, H18 1.079, H19 1.082
C10: C7 1.499, C11 1.503, C12 1.501, H20 1.082
C11: C10 1.503, C12 1.504, H21 1.079, H22 1.078
C12: C10 1.501, C11 1.504, H23 1.080, H24 1.078

Double bonds: C4=O5, C8=C9
Triple bond: C1#C2

atom x y z
C1 -1.363 3.217 3.610
C2 -1.357 2.797 2.482
C3 -1.360 2.301 1.114
C4 -0.364 1.183 0.875
O5 0.400 0.736 1.686
O6 -0.466 0.777 -0.401
C7 0.420 -0.300 -0.814
C8 0.831 0.009 -2.216
C9 2.102 0.132 -2.590
C10 -0.308 -1.606 -0.701
C11 -0.336 -2.320 0.621
C12 0.512 -2.848 -0.503
H13 -1.358 3.580 4.607
H14 -2.348 1.931 0.839
H15 -1.127 3.104 0.413
H16 1.286 -0.300 -0.153
H17 0.031 0.105 -2.940
H18 2.370 0.323 -3.618
H19 2.907 0.041 -1.873
H20 -1.185 -1.688 -1.330
H21 0.165 -1.839 1.447
H22 -1.231 -2.865 0.874
H23 1.582 -2.723 -0.425
H24 0.196 -3.747 -1.006